Enthalpies of homolysis (computed, gas phase, 298.15 K, machine-learned potential, ±1.9 kJ/mol):

Fc1nccnn1

bond: radicals formed | enthalpy of homolysis (kJ/mol)
- C-H: Fc1n[c]cnn1 + hydrogen atom, [H] | 446.7
- C-H: Fc1nc[c]nn1 + hydrogen atom, [H] | 465.7
- C-F: fluorine atom, [F] + [c]1nccnn1 | 537.8

Fc1ncn(C#Cc2cnoc2C(F)(F)F)n1

- C-C: Fc1ncn(C#Cc2[c]onc2)n1 + F[C](F)F | 463.2
- C-F: F[C](F)c1oncc1C#Cn1cnc(F)n1 + fluorine atom, [F] | 481.9
- C-N: FC1=N[N]C=N1 + [C]#Cc1cnoc1C(F)(F)F | 487.2
- C-H: Fc1ncn(C#Cc2[c]noc2C(F)(F)F)n1 + hydrogen atom, [H] | 498.4
- C-H: Fc1n[c]n(C#Cc2cnoc2C(F)(F)F)n1 + hydrogen atom, [H] | 504.0
- C-F: fluorine atom, [F] + FC(F)(F)c1oncc1C#Cn1cn[c]n1 | 550.1
- C-C: [C]#Cn1cnc(F)n1 + FC(F)(F)c1[c]cno1 | 595.9

Fc1ncnc(Br)n1

- C-Br: Fc1n[c]ncn1 + bromine atom, [Br] | 323.6
- C-H: Fc1n[c]nc(Br)n1 + hydrogen atom, [H] | 460.5
- C-F: fluorine atom, [F] + Brc1n[c]ncn1 | 540.6

Fc1ncno1

- C-H: Fc1n[c]no1 + hydrogen atom, [H] | 498.6
- C-F: fluorine atom, [F] + [c]1ncno1 | 547.2